Dissociation curves of C=CCC(Cl)Cl and c1ccoc1 (furan), Cl···C, computed (gas phase, molecules kept rigid in the shapes that they have in contact, zero with the same shapes far apart, machine-learned potential, ±0.4 kJ/mol):

distance (Å)	energy (kJ/mol)
3.27	-10
3.47	-18
3.67	-20
3.87	-19
4.07	-17
4.37	-13
4.67	-10
5.17	-7
5.67	-4
6.67	-2
7.67	-1
9.67	0